Geometry and vibrations (calculated, gas phase, Å, at the energy minimum)

C#C[C@H]1CCC[C@@H](/N=C/c2ccco2)[C@H]1C(=O)O, C14H15NO3:

Frequencies (harmonic, cm-1): 27, 42, 43, 64, 85, 110, 123, 142, 163, 181, 238, 265, 304, 314, 333, 362, 399, 433, 468, 511, 530, 548, 580, 608, 644, 647, 654, 667, 714, 758, 768, 781, 810, 838, 879, 882, 894, 900, 918, 934, 972, 977, 988, 1021, 1029, 1061, 1104, 1110, 1113, 1127, 1152, 1160, 1181, 1189, 1231, 1245, 1266, 1268, 1305, 1314, 1327, 1336, 1337, 1352, 1379, 1384, 1398, 1406, 1438, 1451, 1489, 1493, 1504, 1524, 1627, 1699, 1808, 2173, 2942, 3016, 3017, 3032, 3051, 3061, 3085, 3086, 3109, 3118, 3263, 3277, 3292, 3463, 3764
Zero-point energy: 167.4 kcal/mol
Entropy at 298.15 K (vibrations below 60 cm^-1 counted as 60): 544.5 J/(mol K)
Rotational constants (GHz): 0.903, 0.208, 0.190

33
C14H15NO3
C 3.48 -2.25 3.45
C 2.93 -1.54 4.47
H -2.13 -1.42 0.63
H -3.68 -0.86 -1.25
C -1.78 -0.86 -0.24
C 2.69 -1.95 2.30
H -1.32 -1.57 -0.92
C -0.72 0.13 0.23
N 0.40 -0.59 0.81
H 2.42 0.04 -2.45
H -3.27 1.25 -2.54
C 0.63 -0.41 2.05
O 0.28 -0.68 -2.59
H 2.80 -2.32 1.29
C -1.38 1.69 -1.64
O 1.86 -0.83 4.05
H -3.43 0.52 -0.19
O 1.95 0.61 -1.83
H 3.18 -1.44 5.51
H -1.17 0.81 0.97
H 0.02 0.25 2.67
C -0.20 1.01 -0.92
C 1.72 -1.09 2.71
H -2.02 0.05 -2.86
C 0.66 0.21 -1.87
H -0.12 3.74 -4.50
C -0.48 3.17 -3.68
C -2.93 -0.14 -0.92
C -0.90 2.52 -2.75
C -2.45 0.70 -2.10
H 0.44 1.79 -0.49
H -1.84 2.36 -0.91
H 4.33 -2.90 3.51

C#C[C@H]1CCC[C@](O)(C(C)=O)CSC1, C11H16O2S:

Frequencies (harmonic, cm-1): 42, 52, 82, 113, 136, 148, 161, 192, 232, 240, 268, 292, 315, 356, 383, 401, 420, 450, 486, 495, 515, 522, 609, 631, 646, 653, 695, 751, 762, 790, 838, 844, 884, 922, 965, 983, 986, 1002, 1039, 1076, 1082, 1130, 1131, 1162, 1177, 1193, 1247, 1256, 1269, 1274, 1306, 1316, 1329, 1348, 1376, 1394, 1403, 1409, 1437, 1460, 1464, 1472, 1478, 1487, 1491, 1515, 1758, 2167, 3026, 3034, 3038, 3049, 3050, 3056, 3063, 3080, 3099, 3104, 3109, 3122, 3132, 3166, 3462, 3675
Zero-point energy: 157.5 kcal/mol
Entropy at 298.15 K (vibrations below 60 cm^-1 counted as 60): 503.1 J/(mol K)
Rotational constants (GHz): 1.214, 0.382, 0.332

30
C11H16O2S
H -2.66 0.56 -0.60
C 1.22 -1.36 -0.19
H 1.32 -1.97 1.84
O -1.31 -1.73 -1.46
H -1.87 -0.50 0.53
H -0.91 2.34 -2.01
H -1.80 -1.78 -2.29
C 2.13 -0.12 4.32
H 0.31 1.71 -3.09
C 1.04 0.16 1.90
C -1.68 0.26 -0.21
H 0.96 -2.37 -0.53
H 2.56 -0.23 5.29
H 2.31 -1.28 -0.22
C -1.23 0.32 -2.67
H 1.74 0.72 1.27
C 1.66 0.01 3.22
C 0.78 -1.23 1.27
H -0.98 0.43 2.63
C 0.65 -0.36 -1.18
H 0.95 0.66 -0.92
H -0.28 -1.48 1.38
C -0.76 1.72 -2.90
H -1.28 2.14 -3.75
C -0.87 -0.39 -1.36
H 0.01 1.89 2.69
O -1.90 -0.28 -3.49
H 1.10 -0.58 -2.16
C -0.23 1.01 2.09
S -0.99 1.72 0.61

C#C[C@H]1CCC[C@H](OCC)C1, C10H16O:

Frequencies (harmonic, cm-1): 44, 54, 92, 136, 157, 196, 250, 256, 292, 347, 365, 444, 466, 495, 508, 530, 642, 645, 683, 789, 824, 835, 866, 892, 915, 927, 969, 1014, 1049, 1067, 1074, 1104, 1120, 1146, 1165, 1179, 1191, 1231, 1261, 1294, 1306, 1309, 1336, 1356, 1370, 1381, 1389, 1394, 1404, 1408, 1442, 1480, 1488, 1492, 1496, 1505, 1509, 1534, 2169, 2983, 2988, 3025, 3026, 3034, 3037, 3046, 3048, 3049, 3086, 3091, 3096, 3099, 3129, 3135, 3463
Zero-point energy: 151.0 kcal/mol
Entropy at 298.15 K (vibrations below 60 cm^-1 counted as 60): 442.3 J/(mol K)
Rotational constants (GHz): 1.514, 0.740, 0.579

27
C10H16O
H 1.97 -0.97 0.46
H -4.50 -2.29 0.96
C 1.10 -0.31 0.39
H -1.45 0.26 -0.44
H -1.33 0.37 2.59
C 1.31 -0.51 -1.97
H 0.41 -1.13 -2.12
H 1.68 -0.30 -4.07
H -0.12 -1.63 1.54
C -2.63 -1.03 0.69
C -0.04 1.67 1.44
H 1.30 0.30 2.43
C -1.32 0.85 1.61
H -0.24 -1.91 -0.19
H 2.15 -1.19 -1.78
H -0.08 2.22 0.50
H -2.20 1.49 1.56
H 0.03 2.41 2.24
H 2.46 0.93 -3.07
H 2.09 1.37 1.28
C 1.19 0.78 1.45
C -1.41 -0.23 0.53
O 1.14 0.35 -0.87
H 0.72 1.00 -3.37
C 1.56 0.33 -3.20
C -3.62 -1.70 0.84
C -0.17 -1.13 0.57

C#C[C@H]1CCC[C@H](P(C)C)[C@@H]1O, C10H17OP:

Frequencies (harmonic, cm-1): 44, 70, 109, 141, 154, 175, 190, 220, 237, 241, 285, 306, 314, 332, 351, 396, 458, 464, 543, 621, 642, 651, 670, 695, 733, 753, 820, 829, 868, 871, 883, 907, 922, 967, 983, 1012, 1013, 1066, 1088, 1122, 1126, 1170, 1197, 1231, 1275, 1285, 1314, 1316, 1331, 1338, 1347, 1367, 1374, 1398, 1403, 1432, 1466, 1470, 1476, 1484, 1487, 1492, 1502, 2168, 3005, 3014, 3025, 3027, 3031, 3035, 3052, 3060, 3081, 3088, 3106, 3114, 3115, 3129, 3136, 3461, 3762
Zero-point energy: 157.0 kcal/mol
Entropy at 298.15 K (vibrations below 60 cm^-1 counted as 60): 479.0 J/(mol K)
Rotational constants (GHz): 1.194, 0.571, 0.532

29
C10H17OP
C -2.53 -0.39 -1.91
H -2.39 -1.41 -1.54
H -2.01 -0.27 -2.86
H 1.83 -1.66 -0.59
H 3.58 -0.21 0.39
C 1.54 -0.84 2.03
C 1.98 -0.66 -0.99
H -2.84 -0.72 0.97
H 1.26 -2.78 3.17
H 2.17 1.15 1.95
C 1.72 0.41 1.28
P -1.93 0.85 -0.69
C -0.30 0.09 -0.22
H -0.17 2.59 -0.07
C 0.36 0.97 0.85
H -0.50 -0.89 0.23
C 0.63 -0.08 -1.42
C -2.94 0.35 0.75
H 0.16 -0.74 -2.15
C 2.64 0.22 0.07
H 0.78 0.88 -1.91
H -2.65 0.91 1.63
H -3.99 0.57 0.55
H 2.63 -0.75 -1.86
O 0.62 2.28 0.38
C 1.39 -1.87 2.63
H 2.84 1.20 -0.35
H -3.59 -0.21 -2.08
H -0.28 1.01 1.74

C#C[C@H]1CCC[C@@H](P(C)C)[C@@H]1O, C10H17OP:

Frequencies (harmonic, cm-1): 51, 71, 107, 115, 175, 185, 199, 230, 244, 263, 272, 306, 322, 360, 376, 400, 420, 454, 520, 543, 567, 645, 658, 690, 725, 765, 833, 846, 865, 871, 879, 923, 940, 971, 982, 1035, 1070, 1091, 1100, 1119, 1140, 1143, 1185, 1254, 1263, 1291, 1307, 1312, 1324, 1328, 1339, 1367, 1381, 1384, 1393, 1436, 1465, 1471, 1476, 1488, 1492, 1493, 1505, 2164, 2981, 2998, 3016, 3020, 3026, 3026, 3028, 3040, 3081, 3094, 3097, 3106, 3108, 3130, 3161, 3459, 3793
Zero-point energy: 156.9 kcal/mol
Entropy at 298.15 K (vibrations below 60 cm^-1 counted as 60): 479.3 J/(mol K)
Rotational constants (GHz): 1.365, 0.546, 0.414

29
C10H17OP
H -1.62 -0.62 1.55
H -3.42 -0.86 -0.15
H 0.47 -1.57 -1.82
C -3.33 2.04 2.00
H 3.99 -0.52 -1.56
H -1.99 -1.82 -1.97
C -0.18 -0.81 -1.39
H -0.30 -0.03 -2.15
H -2.68 0.41 -1.12
H 3.02 -0.53 1.36
C 3.03 0.49 0.98
O 0.17 1.34 1.64
H 0.69 -0.99 0.59
H -1.40 -2.27 -0.38
H 2.54 -0.88 -2.49
H 4.06 0.79 0.79
H 2.83 -1.71 -0.95
C -0.46 0.81 0.48
C -1.54 -1.42 -1.06
C 0.49 -0.20 -0.15
C -2.66 1.18 1.48
H -3.93 2.79 2.46
C -2.47 -0.41 -0.42
H -0.64 1.62 -0.24
H -0.46 1.94 2.06
C -1.81 0.18 0.83
C 2.93 -0.76 -1.48
H 2.59 1.16 1.71
P 2.10 0.62 -0.60

C#C[C@H]1CCC[C@](S)([N+](=O)[O-])CC1, C9H13NO2S:

Frequencies (harmonic, cm-1): 44, 59, 92, 134, 169, 193, 222, 258, 277, 294, 308, 332, 352, 378, 434, 469, 495, 516, 528, 617, 650, 652, 696, 742, 773, 839, 861, 885, 902, 922, 933, 999, 1032, 1046, 1076, 1086, 1101, 1149, 1183, 1212, 1238, 1278, 1298, 1317, 1328, 1348, 1369, 1378, 1380, 1396, 1410, 1410, 1477, 1489, 1492, 1503, 1507, 1602, 2171, 2708, 3013, 3033, 3034, 3045, 3050, 3052, 3086, 3093, 3099, 3115, 3122, 3463
Zero-point energy: 131.8 kcal/mol
Entropy at 298.15 K (vibrations below 60 cm^-1 counted as 60): 469.4 J/(mol K)
Rotational constants (GHz): 1.302, 0.431, 0.394

26
C9H13NO2S
H 2.11 -0.60 -0.83
H 0.34 2.29 0.87
H 0.14 1.61 -1.52
C 0.36 1.24 0.57
C 1.23 -0.23 -1.37
C -0.14 -1.69 0.22
H -0.51 -2.71 0.25
N -2.55 -1.24 0.72
H 0.81 -1.69 0.75
C -1.05 0.67 0.70
H -0.82 -0.89 -1.68
C -1.10 -0.82 1.02
H 1.05 0.74 1.26
H -1.59 0.84 -0.24
C 3.10 2.69 -1.05
O -2.76 -2.07 -0.14
H 1.52 -0.15 -2.41
C 0.10 -1.25 -1.23
H 3.98 3.28 -1.12
H -1.61 1.20 1.47
S -0.78 -1.18 2.77
H -1.79 -0.44 3.24
C 2.10 2.02 -0.98
H 0.38 -2.14 -1.80
C 0.91 1.18 -0.86
O -3.42 -0.66 1.36